Geometry and vibrations (calculated, gas phase, Å, at the energy minimum)

CN(C)C/C=C\c1cccc(CO)c1, C12H17NO:

Vibrational wavenumbers, cm⁻¹: 25, 28, 50, 59, 118, 145, 171, 209, 249, 260, 280, 300, 306, 382, 393, 407, 431, 438, 470, 520, 552, 616, 686, 711, 737, 768, 821, 885, 917, 924, 935, 982, 988, 1000, 1011, 1016, 1053, 1069, 1075, 1084, 1112, 1123, 1175, 1185, 1187, 1208, 1212, 1244, 1268, 1308, 1315, 1320, 1346, 1367, 1375, 1420, 1442, 1444, 1469, 1476, 1489, 1492, 1505, 1506, 1513, 1518, 1524, 1629, 1654, 1696, 2935, 2938, 2942, 3022, 3034, 3076, 3081, 3093, 3124, 3129, 3144, 3166, 3174, 3181, 3188, 3202, 3835
Zero-point energy: 7.306 eV
Entropy at 298.15 K (vibrations below 60 cm^-1 counted as 60): 503.1 J/(mol K)
Rotational constants (GHz): 1.072, 0.337, 0.283

31
CN(C)C/C=C\c1cccc(CO)c1 C12H17NO
C 1.824 -0.055 1.164
H 1.229 -3.950 0.880
C 1.219 -1.332 0.667
C -2.265 1.264 -0.148
N 2.253 -2.256 0.219
C -2.278 2.473 -0.844
H 1.952 2.000 1.413
C -3.517 0.433 -0.059
C -1.092 0.845 0.471
H 2.454 -4.250 -0.357
H -3.347 -0.413 0.613
C 0.037 2.824 -0.280
H -4.430 1.629 1.166
C 2.893 -1.753 -0.985
O -4.651 1.186 0.344
H -3.193 2.804 -1.316
C 1.675 -3.562 -0.035
H 0.929 3.437 -0.324
H 2.776 -0.180 1.666
H 0.675 -1.819 1.481
C 0.082 1.603 0.397
H -3.776 0.032 -1.038
H 3.338 -0.779 -0.791
C 1.341 1.188 1.034
C -1.130 3.253 -0.900
H -1.101 -0.071 1.047
H 0.491 -1.132 -0.135
H 2.179 -1.645 -1.817
H -1.144 4.198 -1.425
H 3.680 -2.440 -1.292
H 0.898 -3.533 -0.816

CN(C)C/C=C\c1cccc(Cl)c1, C11H14ClN:

Vibrational wavenumbers, cm⁻¹: 39, 57, 65, 118, 131, 197, 231, 252, 268, 295, 332, 391, 406, 415, 436, 444, 471, 498, 602, 672, 699, 707, 754, 810, 878, 890, 921, 962, 976, 994, 1001, 1014, 1056, 1065, 1080, 1104, 1123, 1126, 1179, 1184, 1213, 1224, 1262, 1302, 1307, 1320, 1344, 1390, 1441, 1445, 1455, 1470, 1492, 1498, 1506, 1511, 1514, 1518, 1612, 1643, 1689, 2929, 2935, 2944, 3063, 3073, 3083, 3121, 3130, 3145, 3169, 3177, 3180, 3198, 3215
Zero-point energy: 6.160 eV
Entropy at 298.15 K (vibrations below 60 cm^-1 counted as 60): 471.0 J/(mol K)
Rotational constants (GHz): 0.945, 0.481, 0.336

27
CN(C)C/C=C\c1cccc(Cl)c1 C11H14ClN
H -1.011 -0.219 0.288
C -0.417 0.985 -1.399
H 2.432 -0.980 -1.378
H 1.271 -2.945 -0.305
C -2.636 2.584 -0.757
H 1.100 0.497 0.910
C -2.308 1.471 0.005
C -1.849 2.884 -1.864
C 1.524 -0.450 0.568
C -0.756 2.091 -2.186
H 0.991 0.161 -2.822
H 2.248 -2.974 1.180
C 1.233 -2.827 0.776
C -1.221 0.665 -0.299
H -2.094 3.741 -2.475
Cl -3.290 1.069 1.378
C 0.586 -1.373 2.552
C 0.764 0.189 -1.762
H 0.586 -3.601 1.183
C 1.600 -0.451 -0.931
N 0.694 -1.522 1.112
H 1.566 -1.421 3.052
H -0.043 -2.165 2.953
H 2.547 -0.516 0.975
H 0.126 -0.414 2.787
H -0.150 2.334 -3.048
H -3.490 3.189 -0.493